# Calculated reaction thermochemistry (gas phase, 298.15 K, ±2 to 5 kJ/mol)

reaction	type	ΔH (kJ/mol)	ΔG (kJ/mol)
Brc1ccc(Cc2ccccc2)cc1 + nitric acid, O[N+](=O)[O-] = O=[N+]([O-])c1cc(Cc2ccccc2)ccc1Br + water, O	nitration of the aromatic ring with nitric acid	-100	-93
Brc1ccc(Cc2ccccc2)cc1 + nitric acid, O[N+](=O)[O-] = O=[N+]([O-])c1ccc(Cc2ccc(Br)cc2)cc1 + water, O	nitration of the aromatic ring with nitric acid	-129	-122
Brc1ccc(Cc2ccccc2)cc1 + chlorine, ClCl = Clc1cc(Br)ccc1Cc1ccccc1 + hydrogen chloride, Cl	chlorination of the aromatic ring	-124	-121
Brc1ccc(Cc2ccccc2)cc1 + chlorine, ClCl = ClC(c1ccccc1)c1ccc(Br)cc1 + hydrogen chloride, Cl	chlorination of a saturated carbon	-116	-113
Brc1ccc(Cc2ccccc2)cc1 + chlorine, ClCl = Clc1cc(Cc2ccccc2)ccc1Br + hydrogen chloride, Cl	chlorination of the aromatic ring	-114	-111
Brc1ccc(Cc2ccccc2)cc1 + methane, C = Cc1ccc(Br)cc1 + toluene, Cc1ccccc1	exchange of groups with methane	11	-6
Brc1ccc(Cc2ccccc2)cc1 + hydrogen chloride, Cl = Clc1ccc(Cc2ccccc2)cc1 + hydrogen bromide, Br	exchange of bromine for chlorine	5	4
C#Cc1cc(OC)cc(C(C)(C)NO)c1 + nitric acid, O[N+](=O)[O-] = C#Cc1cc(C(C)(C)NO)cc(OC)c1[N+](=O)[O-] + water, O	nitration of the aromatic ring with nitric acid	-96	-91
C#Cc1cc(OC)cc(C(C)(C)NO)c1 + methane, C = C#Cc1cc(OC)cc(C(C)NO)c1 + ethane, CC	exchange of groups with methane	20	13
C#Cc1cc(OC)cc(C(C)(C)NO)c1 + chlorine, ClCl = C#Cc1cc(OCCl)cc(C(C)(C)NO)c1 + hydrogen chloride, Cl	chlorination of a saturated carbon	-128	-124
C#Cc1cc(OC)cc(C(C)(C)NO)c1 + methane, C = acetylene, C#C + COc1cc(C)cc(C(C)(C)NO)c1	exchange of groups with methane	34	31
C#Cc1cc(OC)cc(C(C)(C)NO)c1 + chlorine, ClCl = C#Cc1cc(C(C)(C)NO)cc(OC)c1Cl + hydrogen chloride, Cl	chlorination of the aromatic ring	-110	-107
C#Cc1cc(OC)cc(C(C)(C)NO)c1 + chlorine, ClCl = C#Cc1cc(OC)cc(C(C)(C)NO)c1Cl + hydrogen chloride, Cl	chlorination of the aromatic ring	-102	-99
C#Cc1cc(OC)cc(C(C)(C)NO)c1 + hydrogen, [H][H] = C=Cc1cc(OC)cc(C(C)(C)NO)c1	hydrogenation of the C#C bond to C=C	-171	-134
C#Cc1cc(OC)cc(C(C)(C)NO)c1 + nitric acid, O[N+](=O)[O-] = C#Cc1cc(OC)cc(C(C)(C)NO)c1[N+](=O)[O-] + water, O	nitration of the aromatic ring with nitric acid	-106	-96
CC(C)(C)c1ncccc1C(=O)c1ccccc1 + methylamine, CN = CN=C(c1ccccc1)c1cccnc1C(C)(C)C + water, O	imine formation with methylamine	-12	-6
CC(C)(C)c1ncccc1C(=O)c1ccccc1 + methane, C = ethane, CC + CC(C)c1ncccc1C(=O)c1ccccc1	exchange of groups with methane	4	-3
CC(C)(C)c1ncccc1C(=O)c1ccccc1 + chlorine, ClCl = CC(C)(C)c1nccc(Cl)c1C(=O)c1ccccc1 + hydrogen chloride, Cl	chlorination of the aromatic ring	-120	-116
CC(C)(C)c1ncccc1C(=O)c1ccccc1 + methane, C = isobutane, CC(C)C + Cc1ncccc1C(=O)c1ccccc1	exchange of groups with methane	3	-8
CC(C)(C)c1ncccc1C(=O)c1ccccc1 + chlorine, ClCl = CC(C)(CCl)c1ncccc1C(=O)c1ccccc1 + hydrogen chloride, Cl	chlorination of a saturated carbon	-125	-121
CC(C)(C)c1ncccc1C(=O)c1ccccc1 + chlorine, ClCl = CC(C)(C)c1nc(Cl)ccc1C(=O)c1ccccc1 + hydrogen chloride, Cl	chlorination of the aromatic ring	-131	-127
CC(C)(C)c1ncccc1C(=O)c1ccccc1 + hydroxylamine, NO = CC(C)(C)c1ncccc1C(=NO)c1ccccc1 + water, O	oxime formation	-46	-38
CC(C)(C)c1ncccc1C(=O)c1ccccc1 + nitric acid, O[N+](=O)[O-] = CC(C)(C)c1nc([N+](=O)[O-])ccc1C(=O)c1ccccc1 + water, O	nitration of the aromatic ring with nitric acid	-123	-116
C=Cc1ccnc(Br)n1 + hydrogen bromide, Br = BrCCc1ccnc(Br)n1	addition of hydrogen bromide to the C=C bond	-64	-18
C=Cc1ccnc(Br)n1 + nitric acid, O[N+](=O)[O-] = C=Cc1cc([N+](=O)[O-])nc(Br)n1 + water, O	nitration of the aromatic ring with nitric acid	-106	-101
C=Cc1ccnc(Br)n1 + water, O = CC(O)c1ccnc(Br)n1	addition of water to the C=C bond	-45	3
C=Cc1ccnc(Br)n1 + 1,3-butadiene, C=CC=C = Brc1nccc(C2CC=CCC2)n1	Diels-Alder reaction with 1,3-butadiene	-161	-100
C=Cc1ccnc(Br)n1 + hydrogen chloride, Cl = C=Cc1ccnc(Cl)n1 + hydrogen bromide, Br	exchange of bromine for chlorine	1	1
C=Cc1ccnc(Br)n1 + water, O = OCCc1ccnc(Br)n1	addition of water to the C=C bond	-37	11
C=Cc1ccnc(Br)n1 + hydrogen chloride, Cl = CC(Cl)c1ccnc(Br)n1	addition of hydrogen chloride to the C=C bond	-57	-11
CSCC(=O)C=C(O)N(C)C + methylamine, CN = CN=C(C=C(O)N(C)C)CSC + water, O	imine formation with methylamine	15	21
CSCC(=O)C=C(O)N(C)C + hydrogen cyanide, C#N = CSCC(O)(C#N)C=C(O)N(C)C	addition of hydrogen cyanide to the carbonyl group	23	74
CSCC(=O)C=C(O)N(C)C + water, O = CSCC(=O)C(O)C(O)N(C)C	addition of water to the C=C bond	60	113
CSCC(=O)C=C(O)N(C)C + hydroxylamine, NO = CSCC(C=C(O)N(C)C)=NO + water, O	oxime formation	-6	2
CSCC(=O)C=C(O)N(C)C + hydrogen bromide, Br = CSCC(=O)CC(O)(Br)N(C)C	addition of hydrogen bromide to the C=C bond	6	57
CSCC(=O)C=C(O)N(C)C + hydrogen, [H][H] = CSCC(O)C=C(O)N(C)C	hydrogenation of the C=O bond	12	51
CSCC(=O)C=C(O)N(C)C + chlorine, ClCl = CSCC(=O)C=C(O)N(C)CCl + hydrogen chloride, Cl	chlorination of a saturated carbon	-127	-120
CSCC(=O)C=C(O)N(C)C + water, O = CSCC(O)(O)C=C(O)N(C)C	hydration of the carbonyl group	37	89
C#CCC1NC1N + methane, C = propyne, C#CC + CC1NC1N	exchange of groups with methane	10	4
C#CCC1NC1N + methane, C = acetylene, C#C + CCC1NC1N	exchange of groups with methane	30	30
C#CCC1NC1N + chlorine, ClCl = C#CCC1(Cl)NC1N + hydrogen chloride, Cl	chlorination of a saturated carbon	-130	-127
C#CCC1NC1N + chlorine, ClCl = C#CCC1NC1(N)Cl + hydrogen chloride, Cl	chlorination of a saturated carbon	-133	-130
C#CCC1NC1N + hydrogen, [H][H] = C=CCC1NC1N	hydrogenation of the C#C bond to C=C	-166	-130